**Enthalpies of isomers of C11H12O2S2, calculated (isolated molecules, 298.15 K, ±1 kJ/mol)**

{"isomer": "C=C[C@H](S/C=C\\c1cccs1)C(=O)OC", "enthalpy_above_the_lowest_of_these_kj_per_mol": 6}
{"isomer": "C=C[C@H](S/C=C/c1cccs1)C(=O)OC", "enthalpy_above_the_lowest_of_these_kj_per_mol": 0}